# Enthalpies of isomers (computed, gas phase, 298.15 K, ±0.3 kcal/mol)

## C13H16F3N3O2

isomer: relative enthalpy (kcal/mol)
- C[C@H](O)[C@]1(OC(F)(F)F)CCC[C@H]1/N=C/c1ccnnc1: 1.7
- C[C@H](O)[C@]1(OC(F)(F)F)CCC[C@H]1/N=C\c1ccnnc1: 7.3
- C[C@H](O)[C@]1(OC(F)(F)F)CCC[C@@H]1/N=C\c1ccnnc1: 6.6
- C[C@H](O)[C@]1(OC(F)(F)F)CCC[C@@H]1/N=C/c1ccnnc1: 0.0

## C12H14N2

- N#C[C@H]1CC[C@H](c2ccc(N)cc2)C1: 0.5
- N#C[C@H]1CC[C@@H](c2ccc(N)cc2)C1: 0.0

## C10H16F3N3O6S

- C[C@H](CCO)c1nnc(C[C@@](CO)(OC(F)(F)F)S(N)(=O)=O)o1: 0.0
- C[C@H](CCO)c1nnc(C[C@](CO)(OC(F)(F)F)S(N)(=O)=O)o1: 3.6

## C6H14Si

- C/C=C/[Si](C)(C)C: 0.0
- C=C(C)[Si](C)(C)C: 2.3
- CC(C)[C@H]1C[C@@H]1[SiH3]: 34.4
- C[C@H]1CC[C@@H]([SiH3])C1: 17.8